Calculated enthalpies of homolysis (gas phase, 298.15 K, ±0.02 eV)

O=Cc1nc(C(=O)O)c[nH]1:

bond: radicals formed, enthalpy of homolysis (eV)
- C-H: O=Cc1nc(C(=O)O)[c][nH]1 + [H], 5.317
- C-C: O=Cc1n[c]c[nH]1 + O=[C]O, 4.834
- O-H: [O]C(=O)c1c[nH]c(C=O)n1 + [H], 4.828
- C-O: O=[C]c1c[nH]c(C=O)n1 + [OH], 4.797
- C-C: [CH]=O + O=C(O)c1c[nH][c]n1, 4.564
- N-H: O=CC1=NC(C(=O)O)=C[N]1 + [H], 4.537
- C-H: O=[C]c1nc(C(=O)O)c[nH]1 + [H], 4.097

CCC(=O)c1nnon1:

- C-C: CC[C]=O + [c]1nnon1, 4.522
- C-H: [CH2]CC(=O)c1nnon1 + [H], 4.427
- C-H: C[CH]C(=O)c1nnon1 + [H], 3.915
- C-C: [CH2]C + O=[C]c1nnon1, 3.856
- C-C: [CH3] + [CH2]C(=O)c1nnon1, 3.655

CSCC(O)(O)[Si](C)(C)C:

- C-H: [CH2][Si](C)(C)C(O)(O)CSC + [H], 4.379
- C-H: CS[CH]C(O)(O)[Si](C)(C)C + [H], 4.139
- C-H: [CH2]SCC(O)(O)[Si](C)(C)C + [H], 4.118
- O-H: CSCC([O])(O)[Si](C)(C)C + [H], 4.092
- C-Si: CSCC(O)(O)[Si](C)C + [CH3], 4.034
- C-O: CSC[C](O)[Si](C)(C)C + [OH], 3.927
- C-Si: CSC[C](O)O + C[Si](C)C, 3.540
- C-C: [CH2]SC + C[Si](C)(C)[C](O)O, 3.407
- C-S: C[S] + [CH2]C(O)(O)[Si](C)(C)C, 3.236
- C-S: [CH3] + C[Si](C)(C)C(O)(O)C[S], 3.213

C#CCOC(=O)C=C:

- C-H: [C]#CCOC(=O)C=C + [H], 5.803
- C-C: [C]#C + [CH2]OC(=O)C=C, 5.232
- C-H: C#CCOC(=O)[C]=C + [H], 4.882
- C-H: [CH]=CC(=O)OCC#C + [H], 4.871
- C-C: C#CCO[C]=O + [CH]=C, 4.568
- C-O: C#CC[O] + C=C[C]=O, 4.324
- C-H: C#C[CH]OC(=O)C=C + [H], 3.783
- C-O: C#C[CH2] + C=CC([O])=O, 3.251

C#Cc1ccc(C)cc1:

- C-C: [C]#C + Cc1cc[c]cc1, 6.078
- C-H: [C]#Cc1ccc(C)cc1 + [H], 5.637
- C-H: C#Cc1[c]cc(C)cc1 + [H], 4.933
- C-H: C#Cc1c[c]c(C)cc1 + [H], 4.889
- C-C: C#Cc1cc[c]cc1 + [CH3], 4.494
- C-H: C#Cc1ccc([CH2])cc1 + [H], 3.842

CC(C)c1ncc(C=O)c(C=NO)c1S:

- C-C: CC(C)c1ncc(C=O)[c]c1S + [CH]=NO, 4.728
- C-H: CC(C)c1n[c]c(C=O)c(C=NO)c1S + [H], 4.668
- C-H: [CH2]C(C)c1ncc(C=O)c(C=NO)c1S + [H], 4.428
- C-H: CC(C)c1ncc(C=O)c([C]=NO)c1S + [H], 4.325
- C-C: C[CH]C + O=Cc1cn[c]c(S)c1C=NO, 4.254
- C-C: CC(C)c1nc[c]c(C=NO)c1S + [CH]=O, 4.160
- C-H: CC(C)c1ncc([C]=O)c(C=NO)c1S + [H], 3.923
- C-H: C[C](C)c1ncc(C=O)c(C=NO)c1S + [H], 3.900
- C-S: CC(C)c1[c]c(C=NO)c(C=O)cn1 + [SH], 3.727
- O-H: CC(C)c1ncc(C=O)c(C=N[O])c1S + [H], 3.665
- S-H: CC(C)c1ncc(C=O)c(C=NO)c1[S] + [H], 3.487
- C-C: [CH3] + C[CH]c1ncc(C=O)c(C=NO)c1S, 3.267
- N-O: CC(C)c1ncc(C=O)c(C=[N])c1S + [OH], 2.603

COC(=O)CN=CCS:

- C-O: C[O] + O=[C]CN=CCS, 4.336
- C-H: [CH2]OC(=O)CN=CCS + [H], 4.322
- C-H: COC(=O)CN=[C]CS + [H], 4.288
- C-O: [CH3] + [O]C(=O)CN=CCS, 3.830
- S-H: COC(=O)CN=CC[S] + [H], 3.818
- C-C: [CH]=NCC(=O)OC + [CH2]S, 3.701
- C-H: COC(=O)CN=C[CH]S + [H], 3.694
- C-H: COC(=O)[CH]N=CCS + [H], 3.673
- C-C: CO[C]=O + [CH2]N=CCS, 3.454
- C-N: [CH2]C(=O)OC + [N]=CCS, 3.052
- C-S: [CH2]C=NCC(=O)OC + [SH], 2.797

N#CCC(=O)CC(=O)N=[N+]=[N-]:

- C-C: [C]#N + [CH2]C(=O)CC(=O)N=[N+]=[N-], 4.905
- C-H: N#CCC(=O)[CH]C(=O)N=[N+]=[N-] + [H], 4.051
- C-H: N#C[CH]C(=O)CC(=O)N=[N+]=[N-] + [H], 3.916
- C-C: [CH2]C(=O)CC#N + [N-]=[N+]=N[C]=O, 3.555
- C-C: N#CC[C]=O + [CH2]C(=O)N=[N+]=[N-], 3.473
- C-N: N#CCC(=O)C[C]=O + [N]=[N+]=[N-], 3.410
- C-C: [CH2]C#N + [N-]=[N+]=NC(=O)C[C]=O, 3.310